# Calculated conformers (gas phase, atoms numbered as in the SMILES, hydrogens last, from a machine-learned potential, ±0.1 kcal/mol)

## C=C/C(COC(F)(F)F)=N/C

conformer: shape | relative energy (kcal/mol)
- 1: C1-C2-C3-C4 6°; C2-C3-C4-O5 -84°; C3-C4-O5-C6 174°; C4-O5-C6-F7 180° | 0.00
- 2: C1-C2-C3-C4 0°; C2-C3-C4-O5 -61°; C3-C4-O5-C6 -83°; C4-O5-C6-F7 180° | 0.48
- 3: C1-C2-C3-C4 -175°; C2-C3-C4-O5 3°; C3-C4-O5-C6 177°; C4-O5-C6-F7 -61° | 1.28
- 4: C1-C2-C3-C4 178°; C2-C3-C4-O5 -44°; C3-C4-O5-C6 -86°; C4-O5-C6-F7 177° | 1.95
- 5: C1-C2-C3-C4 171°; C2-C3-C4-O5 95°; C3-C4-O5-C6 178°; C4-O5-C6-F7 58° | 2.07

## C=C/C(COC(F)(F)F)=N\C

- 1: C1-C2-C3-C4 4°; C2-C3-C4-O5 64°; C3-C4-O5-C6 -170°; C4-O5-C6-F7 -56° | 0.00
- 2: C1-C2-C3-C4 -4°; C2-C3-C4-O5 -55°; C3-C4-O5-C6 -77°; C4-O5-C6-F7 63° | 0.28
- 3: C1-C2-C3-C4 -134°; C2-C3-C4-O5 -53°; C3-C4-O5-C6 176°; C4-O5-C6-F7 -61° | 1.85
- 4: C1-C2-C3-C4 9°; C2-C3-C4-O5 -109°; C3-C4-O5-C6 78°; C4-O5-C6-F7 -67° | 3.04

## COc1ccc(C(=O)C2CC2)cc1

- 1: C1-O2-C3-C4 -1°; C5-C6-C7-O8 9°; C6-C7-C9-C10 152° | 0.00
- 2: C1-O2-C3-C4 1°; C5-C6-C7-O8 167°; C6-C7-C9-C10 -152° | 0.03

## CC(=O)CC(O)(O)Cc1ccc(C)cc1

- 1: C1-C2-C4-C5 122°; C2-C4-C5-O6 -57°; C4-C5-O6-H21 179°; C4-C5-O7-H22 -42°; C4-C5-C8-C9 173°; hydrogen bond O7-H···O3 1.94 Å | 0.00
- 2: C1-C2-C4-C5 125°; C2-C4-C5-O6 -59°; C4-C5-O6-H21 164°; C4-C5-O7-H22 -38°; C4-C5-C8-C9 -54°; hydrogen bond O7-H···O3 1.90 Å | 0.24
- 3: C1-C2-C4-C5 122°; C2-C4-C5-O6 62°; C4-C5-O6-H21 -39°; C4-C5-O7-H22 161°; C4-C5-C8-C9 54°; hydrogen bond O6-H···O3 1.93 Å | 0.78
- 4: C1-C2-C4-C5 178°; C2-C4-C5-O6 -62°; C4-C5-O6-H21 64°; C4-C5-O7-H22 -57°; C4-C5-C8-C9 -51°; hydrogen bond O6-H···O3 2.20 Å; hydrogen bond O7-H···O3 2.12 Å | 1.41
- 5: C1-C2-C4-C5 -179°; C2-C4-C5-O6 -62°; C4-C5-O6-H21 63°; C4-C5-O7-H22 -58°; C4-C5-C8-C9 -53°; hydrogen bond O6-H···O3 2.18 Å; hydrogen bond O7-H···O3 2.14 Å | 1.47

## C[C@H](c1cnnnc1CO)C1CCC1

- 1: C1-C2-C3-C4 -60°; N7-C8-C9-O10 0°; C8-C9-O10-H22 0°; C1-C2-C11-C12 -66°; hydrogen bond O10-H···N7 1.97 Å | 0.00
- 2: C1-C2-C3-C4 -76°; N7-C8-C9-O10 4°; C8-C9-O10-H22 -4°; C1-C2-C11-C12 -174°; hydrogen bond O10-H···N7 1.98 Å | 0.06
- 3: C1-C2-C3-C4 -38°; N7-C8-C9-O10 -3°; C8-C9-O10-H22 4°; C1-C2-C11-C12 64°; hydrogen bond O10-H···N7 1.97 Å | 0.56
- 4: C1-C2-C3-C4 131°; N7-C8-C9-O10 14°; C8-C9-O10-H22 -16°; C1-C2-C11-C12 -63°; hydrogen bond O10-H···N7 1.98 Å | 1.20

## CC[C@H]1NC(=O)[C@H]1C1CCC1

- 1: C1-C2-C3-N4 178°; C5-C7-C8-C9 -68° | 0.00
- 2: C1-C2-C3-N4 68°; C5-C7-C8-C9 -77° | 0.05
- 3: C1-C2-C3-N4 -43°; C5-C7-C8-C9 170° | 2.65